**Acidities of COOC=CCC(=O)O (calculated, gas phase, 298.15 K, ±0.5 kcal/mol)**

ion formed: atom; deprotonation enthalpy (kcal/mol)
COOC=CCC(=O)[O-]: O; 339.0